Calculated positions (Å) and forces (kJ/mol/Å, ±0.9), distorted molecules. Atoms in the order of the SMILES, hydrogens last

**C[S@](=O)[C@H](O)[C@@H](O)CC(F)(F)F**

Energy above the relaxed shape: 111.3 kJ/mol

Positions:
C1 0.542 -2.168 -1.375
S2 0.148 -2.272 0.315
O3 -1.371 -2.530 0.362
C4 0.510 -0.597 0.816
O5 0.721 -0.578 2.125
C6 -0.623 0.293 0.373
O7 -1.634 0.018 1.201
C8 -0.280 1.722 0.458
C9 0.421 2.320 -0.728
F10 1.718 1.717 -0.879
F11 0.794 3.649 -0.574
F12 -0.208 2.190 -1.870
H13 0.272 -3.116 -1.905
H14 -0.055 -1.397 -1.870
H15 1.737 -2.063 -1.535
H16 1.452 -0.404 0.292
H17 -0.177 -0.421 2.521
H18 -0.848 0.113 -0.720
H19 -1.983 -0.842 1.046
H20 -1.246 2.332 0.549
H21 0.318 2.039 1.366

Forces:
C1 233.5 -48.6 -218.6
S2 -149.1 -239.4 58.1
O3 137.7 67.5 1.6
C4 104.4 3.1 -279.7
O5 -99.9 55.6 298.3
C6 145.9 -51.5 -269.1
O7 -217.4 156.3 205.9
C8 -60.1 369.0 133.6
C9 362.8 59.0 26.1
F10 -209.1 32.9 -1.8
F11 -130.8 -162.3 1.6
F12 -12.1 1.0 -12.2
H13 14.6 56.1 85.2
H14 40.7 17.6 4.0
H15 -276.0 11.0 43.2
H16 -8.1 21.8 0.8
H17 104.9 -23.3 -15.3
H18 -4.8 -19.9 97.4
H19 -31.1 -151.6 -51.4
H20 108.3 -87.8 -14.9
H21 -54.2 -66.4 -92.4

**CSc1cccc(/C=C\C#N)c1**

Energy above the relaxed shape: 146.9 kJ/mol

Positions:
C1 1.783 -2.146 -1.303
S2 0.641 -2.849 0.037
C3 -0.151 -1.351 0.544
C4 -1.095 -1.701 1.566
C5 -1.847 -0.524 1.975
C6 -1.623 0.781 1.504
C7 -0.674 1.004 0.518
C8 -0.489 2.278 0.015
C9 0.245 2.699 -0.985
C10 1.175 2.034 -1.833
N11 1.785 1.448 -2.633
C12 0.065 -0.172 0.018
H13 2.374 -3.133 -1.623
H14 1.206 -1.815 -2.105
H15 2.521 -1.545 -0.874
H16 -1.280 -2.626 1.847
H17 -2.571 -0.625 2.759
H18 -2.137 1.659 1.897
H19 -1.046 3.041 0.473
H20 0.252 3.807 -1.205
H21 0.857 0.035 -0.729

Forces:
C1 57.8 -514.1 110.0
S2 136.0 99.9 -143.8
C3 -63.5 -510.3 160.9
C4 -42.6 865.6 -186.5
C5 75.2 -187.3 42.2
C6 44.0 -31.3 -19.0
C7 52.2 -409.2 21.1
C8 -18.4 74.4 0.3
C9 181.1 297.6 -186.2
C10 -40.9 -95.2 -47.8
N11 7.6 34.4 41.0
C12 23.8 504.8 -76.7
H13 -129.2 200.0 40.1
H14 -60.5 87.5 -110.7
H15 66.0 133.7 43.3
H16 -72.7 -385.3 139.4
H17 -34.9 -18.2 20.3
H18 -15.4 -49.6 6.4
H19 -74.3 81.2 60.9
H20 -16.9 -127.5 29.5
H21 -74.6 -51.0 55.3